**Calculated enthalpies of homolysis (isolated molecules, 298.15 K, ±0.5 kcal/mol)**

CC(C)CC(=O)CBr:

| bond | radicals formed | enthalpy of homolysis (kcal/mol) |
| --- | --- | --- |
| C-Br | [CH2]C(=O)CC(C)C + bromine atom ([Br]) | 63.0 |
| C-C | CC(C)C[C]=O + [CH2]Br | 81.3 |
| C-C | isopropyl radical (C[CH]C) + [CH2]C(=O)CBr | 82.5 |
| C-C | [CH2]C(C)C + O=[C]CBr | 84.0 |
| C-C | methyl radical ([CH3]) + C[CH]CC(=O)CBr | 88.9 |
| C-H | CC(C)CC(=O)[CH]Br + hydrogen atom ([H]) | 91.2 |
| C-H | CC(C)[CH]C(=O)CBr + hydrogen atom ([H]) | 91.7 |
| C-H | C[C](C)CC(=O)CBr + hydrogen atom ([H]) | 97.1 |
| C-H | [CH2]C(C)CC(=O)CBr + hydrogen atom ([H]) | 101.9 |

CC(C)(c1cnsc1)[Si](C)(C)C:

| bond | radicals formed | enthalpy of homolysis (kcal/mol) |
| --- | --- | --- |
| C-Si | C[C](C)c1cnsc1 + C[Si](C)C | 76.0 |
| C-C | methyl radical ([CH3]) + C[C](c1cnsc1)[Si](C)(C)C | 76.1 |
| C-Si | C[Si](C)C(C)(C)c1cnsc1 + methyl radical ([CH3]) | 92.2 |
| C-H | [CH2]C(C)(c1cnsc1)[Si](C)(C)C + hydrogen atom ([H]) | 99.2 |
| C-H | [CH2][Si](C)(C)C(C)(C)c1cnsc1 + hydrogen atom ([H]) | 100.9 |
| C-C | C[C](C)[Si](C)(C)C + [c]1cnsc1 | 101.6 |
| C-H | CC(C)(c1[c]nsc1)[Si](C)(C)C + hydrogen atom ([H]) | 109.6 |
| C-H | CC(C)(c1[c]snc1)[Si](C)(C)C + hydrogen atom ([H]) | 116.4 |

C=CC1CCC(F)CC1:

| bond | radicals formed | enthalpy of homolysis (kcal/mol) |
| --- | --- | --- |
| C-H | C=C[C]1CCC(F)CC1 + hydrogen atom ([H]) | 83.9 |
| C-H | C=CC1CC[C](F)CC1 + hydrogen atom ([H]) | 98.4 |
| C-H | C=CC1[CH]CC(F)CC1 + hydrogen atom ([H]) | 99.4 |
| C-C | vinyl radical ([CH]=C) + FC1CC[CH]CC1 | 100.0 |
| C-H | C=CC1C[CH]C(F)CC1 + hydrogen atom ([H]) | 100.0 |
| C-H | C=[C]C1CCC(F)CC1 + hydrogen atom ([H]) | 108.0 |
| C-H | [CH]=CC1CCC(F)CC1 + hydrogen atom ([H]) | 111.0 |
| C-F | C=CC1CC[CH]CC1 + fluorine atom ([F]) | 115.5 |

CC(=O)NCN=CCC=O:

| bond | radicals formed | enthalpy of homolysis (kcal/mol) |
| --- | --- | --- |
| C-N | [CH2]NC(C)=O + [N]=CCC=O | 71.1 |
| C-C | [CH2]C=NCNC(C)=O + formyl radical ([CH]=O) | 72.0 |
| C-H | CC(=O)N[CH]N=CCC=O + hydrogen atom ([H]) | 79.7 |
| C-C | [CH]=NCNC(C)=O + [CH2]C=O | 84.8 |
| C-H | CC(=O)NCN=C[CH]C=O + hydrogen atom ([H]) | 85.3 |
| C-N | CC([NH])=O + [CH2]N=CCC=O | 85.8 |
| C-C | methyl radical ([CH3]) + O=[C]NCN=CCC=O | 88.8 |
| C-H | CC(=O)NCN=CC[C]=O + hydrogen atom ([H]) | 90.4 |
| C-N | acetyl radical (C[C]=O) + [NH]CN=CCC=O | 96.7 |
| C-H | CC(=O)NCN=[C]CC=O + hydrogen atom ([H]) | 98.3 |
| C-H | [CH2]C(=O)NCN=CCC=O + hydrogen atom ([H]) | 98.4 |
| N-H | CC(=O)[N]CN=CCC=O + hydrogen atom ([H]) | 108.8 |

O=C(O)c1nc(C(F)(F)F)co1:

| bond | radicals formed | enthalpy of homolysis (kcal/mol) |
| --- | --- | --- |
| C-C | O=[C]O + FC(F)(F)c1co[c]n1 | 108.1 |
| C-O | O=[C]c1nc(C(F)(F)F)co1 + hydroxyl radical ([OH]) | 110.0 |
| O-H | [O]C(=O)c1nc(C(F)(F)F)co1 + hydrogen atom ([H]) | 112.3 |
| C-C | O=C(O)c1n[c]co1 + F[C](F)F | 114.2 |
| C-F | O=C(O)c1nc([C](F)F)co1 + fluorine atom ([F]) | 120.9 |
| C-H | O=C(O)c1nc(C(F)(F)F)[c]o1 + hydrogen atom ([H]) | 123.6 |

C=CCC=CCOC=C:

| bond | radicals formed | enthalpy of homolysis (kcal/mol) |
| --- | --- | --- |
| C-O | [CH2]C=CCC=C + C=C[O] | 50.7 |
| C-H | C=C[CH]C=CCOC=C + hydrogen atom ([H]) | 76.9 |
| C-H | C=CCC=C[CH]OC=C + hydrogen atom ([H]) | 83.2 |
| C-C | vinyl radical ([CH]=C) + [CH2]C=CCOC=C | 85.9 |
| C-C | allyl radical ([CH2]C=C) + [CH]=CCOC=C | 86.8 |
| C-C | [CH]=CCC=C + [CH2]OC=C | 99.4 |
| C-O | C=CCC=CC[O] + vinyl radical ([CH]=C) | 101.1 |
| C-H | C=[C]CC=CCOC=C + hydrogen atom ([H]) | 108.1 |
| C-H | C=CC[C]=CCOC=C + hydrogen atom ([H]) | 108.8 |
| C-H | C=[C]OCC=CCC=C + hydrogen atom ([H]) | 109.8 |
| C-H | C=CCC=[C]COC=C + hydrogen atom ([H]) | 110.4 |
| C-H | [CH]=CCC=CCOC=C + hydrogen atom ([H]) | 111.2 |
| C-H | [CH]=COCC=CCC=C + hydrogen atom ([H]) | 112.9 |

CC(=O)OC1CC(C2CC2)OC1=O:

| bond | radicals formed | enthalpy of homolysis (kcal/mol) |
| --- | --- | --- |
| C-O | CC([O])=O + O=C1[CH]CC(C2CC2)O1 | 81.4 |
| C-H | CC(=O)O[C]1CC(C2CC2)OC1=O + hydrogen atom ([H]) | 93.4 |
| C-H | CC(=O)OC1C[C](C2CC2)OC1=O + hydrogen atom ([H]) | 95.3 |
| C-C | methyl radical ([CH3]) + O=[C]OC1CC(C2CC2)OC1=O | 96.0 |
| C-H | [CH2]C(=O)OC1CC(C2CC2)OC1=O + hydrogen atom ([H]) | 98.6 |
| C-C | CC(=O)OC1C[CH]OC1=O + [CH]1CC1 | 99.4 |
| C-O | acetyl radical (C[C]=O) + [O]C1CC(C2CC2)OC1=O | 99.5 |
| C-H | CC(=O)OC1[CH]C(C2CC2)OC1=O + hydrogen atom ([H]) | 99.5 |
| C-H | CC(=O)OC1CC([C]2CC2)OC1=O + hydrogen atom ([H]) | 107.9 |
| C-H | CC(=O)OC1CC(C2[CH]C2)OC1=O + hydrogen atom ([H]) | 109.4 |

C=CCCCCC(=O)OC:

| bond | radicals formed | enthalpy of homolysis (kcal/mol) |
| --- | --- | --- |
| C-C | allyl radical ([CH2]C=C) + [CH2]CCC(=O)OC | 74.9 |
| C-H | C=C[CH]CCCC(=O)OC + hydrogen atom ([H]) | 85.4 |
| C-C | [CH2]CCC=C + [CH2]C(=O)OC | 86.1 |
| C-O | C=CCCCCC([O])=O + methyl radical ([CH3]) | 87.5 |
| C-C | [CH2]CC=C + [CH2]CC(=O)OC | 89.5 |
| C-H | C=CCCC[CH]C(=O)OC + hydrogen atom ([H]) | 93.9 |
| C-C | [CH2]CCCC=C + CO[C]=O | 94.0 |
| C-H | [CH2]OC(=O)CCCCC=C + hydrogen atom ([H]) | 99.2 |
| C-H | C=CC[CH]CCC(=O)OC + hydrogen atom ([H]) | 99.7 |
| C-H | C=CCC[CH]CC(=O)OC + hydrogen atom ([H]) | 99.9 |
| C-C | vinyl radical ([CH]=C) + [CH2]CCCC(=O)OC | 100.2 |
| C-O | C=CCCCC[C]=O + methoxy radical (C[O]) | 100.3 |
| C-H | C=[C]CCCCC(=O)OC + hydrogen atom ([H]) | 107.8 |
| C-H | [CH]=CCCCCC(=O)OC + hydrogen atom ([H]) | 111.2 |